# Bonds broken and formed, computed (isolated molecules, 298.15 K, bond dissociation enthalpies in kcal/mol, ±0.5 kcal/mol)

SCCc1cccc(S)c1 + Cl -> Sc1cccc(CC(S)Cl)c1 + [H][H]; broken C-H in SCCc1cccc(S)c1 95.3, Cl-H in Cl 103.0; formed C-Cl in Sc1cccc(CC(S)Cl)c1 78.0, H-H in [H][H] 104.1; ΔH 198.3 - 182.1 = 16.2 kcal/mol

COC(=O)CC(O)S + F -> OC(F)S + COC(C)=O; broken C-C in COC(=O)CC(O)S 81.3, F-H in F 136.3; formed C-F in OC(F)S 112.2, C-H in COC(C)=O 98.5; ΔH 217.6 - 210.7 = 6.9 kcal/mol